Calculated forces (±0.009 eV/Å), one bond to hydrogen stretched or pressed. Atoms in the order of the SMILES, hydrogens last

| molecule | bond | relaxed length (Å) | length (Å) | force on H, away from its neighbour (eV/Å) | energy above the relaxed shape (eV) |
| --- | --- | --- | --- | --- | --- |
| F[SiH2]CC1CC1 | C6–H15 | 1.080 | 1.296 | -4.148 | 0.549 |